## Calculated isomers of C7H7N3O2 (isolated molecules, 298.15 K, ±2 kJ/mol)

isomer	ΔH relative to the lowest isomer listed (kJ/mol)
CC(=O)c1cnc(C(N)=O)nc1	0
CC(=O)Nc1ccnc(C=O)n1	7
O=[N+]([O-])c1ccnc(C2CC2)n1	383
O=[N+]([O-])c1nccc(C2CC2)n1	390